Calculated tautomeric equilibria (gas phase, 298.15 K, machine-learned potential, ±1.7 kJ/mol)

tautomer A	tautomer B	ΔH (A to B) (kJ/mol)	ΔG (A to B) (kJ/mol)	B at equilibrium (%)
[N-]=[N+]=CC(O)=CCF	[N-]=[N+]=CC(=O)CCF	-65	-65	>99
C=CC1=C(O)NC1CC	C=CC1C(=O)NC1CC	-105	-107	>99
C=CC1C(O)=NC1CC	C=CC1C(=O)NC1CC	-67	-70	>99